**Computed conformers (isolated molecules, atoms numbered as in the SMILES, hydrogens last, machine-learned potential, ±0.4 kJ/mol)**

COc1ncccc1CO:

| conformer | shape | relative energy (kJ/mol) |
| --- | --- | --- |
| 1 | C1-O2-C3-N4 0°; C7-C8-C9-O10 0°; C8-C9-O10-H19 -179° | 0.0 |
| 2 | C1-O2-C3-N4 1°; C7-C8-C9-O10 -8°; C8-C9-O10-H19 -72° | 0.4 |

COCCOC(=O)/C=C/C#N:

| conformer | shape | relative energy (kJ/mol) |
| --- | --- | --- |
| 1 | C1-O2-C3-C4 178°; O2-C3-C4-O5 -70°; C3-C4-O5-C6 177°; C4-O5-C6-O7 1°; O5-C6-C8-C9 -179° | 0.0 |
| 2 | C1-O2-C3-C4 -77°; O2-C3-C4-O5 -61°; C3-C4-O5-C6 99°; C4-O5-C6-O7 7°; O5-C6-C8-C9 179° | 0.4 |
| 3 | C1-O2-C3-C4 -179°; O2-C3-C4-O5 65°; C3-C4-O5-C6 81°; C4-O5-C6-O7 1°; O5-C6-C8-C9 3° | 1.8 |
| 4 | C1-O2-C3-C4 180°; O2-C3-C4-O5 180°; C3-C4-O5-C6 -179°; C4-O5-C6-O7 0°; O5-C6-C8-C9 180° | 2.4 |
| 5 | C1-O2-C3-C4 180°; O2-C3-C4-O5 -68°; C3-C4-O5-C6 -180°; C4-O5-C6-O7 2°; O5-C6-C8-C9 5° | 2.4 |

COCCOC(=O)/C=C\C#N:

| conformer | shape | relative energy (kJ/mol) |
| --- | --- | --- |
| 1 | C1-O2-C3-C4 169°; O2-C3-C4-O5 -65°; C3-C4-O5-C6 109°; C4-O5-C6-O7 17°; O5-C6-C8-C9 31° | 0.0 |
| 2 | C1-O2-C3-C4 -165°; O2-C3-C4-O5 71°; C3-C4-O5-C6 -168°; C4-O5-C6-O7 -3°; O5-C6-C8-C9 -5° | 0.2 |
| 3 | C1-O2-C3-C4 -76°; O2-C3-C4-O5 -61°; C3-C4-O5-C6 98°; C4-O5-C6-O7 8°; O5-C6-C8-C9 4° | 2.5 |
| 4 | C1-O2-C3-C4 178°; O2-C3-C4-O5 -65°; C3-C4-O5-C6 -80°; C4-O5-C6-O7 -1°; O5-C6-C8-C9 -178° | 2.5 |
| 5 | C1-O2-C3-C4 -180°; O2-C3-C4-O5 -180°; C3-C4-O5-C6 179°; C4-O5-C6-O7 0°; O5-C6-C8-C9 1° | 3.2 |

CO/C=C/C=N/CO:

| conformer | shape | relative energy (kJ/mol) |
| --- | --- | --- |
| 1 | C1-O2-C3-C4 1°; C3-C4-C5-N6 180°; C5-N6-C7-O8 125°; N6-C7-O8-H17 45° | 0.0 |
| 2 | C1-O2-C3-C4 0°; C3-C4-C5-N6 179°; C5-N6-C7-O8 -1°; N6-C7-O8-H17 177° | 2.7 |
| 3 | C1-O2-C3-C4 180°; C3-C4-C5-N6 180°; C5-N6-C7-O8 125°; N6-C7-O8-H17 45° | 9.8 |
| 4 | C1-O2-C3-C4 -1°; C3-C4-C5-N6 -7°; C5-N6-C7-O8 124°; N6-C7-O8-H17 46° | 10.3 |

CO/C=C\C=N\CO:

| conformer | shape | relative energy (kJ/mol) |
| --- | --- | --- |
| 1 | C1-O2-C3-C4 -179°; C3-C4-C5-N6 -180°; C5-N6-C7-O8 127°; N6-C7-O8-H17 45° | 0.0 |
| 2 | C1-O2-C3-C4 -171°; C3-C4-C5-N6 -180°; C5-N6-C7-O8 1°; N6-C7-O8-H17 -178° | 4.1 |
| 3 | C1-O2-C3-C4 0°; C3-C4-C5-N6 180°; C5-N6-C7-O8 -180°; N6-C7-O8-H17 1° | 17.1 |

O[C@@H](CC(F)F)Oc1ccccc1:

| conformer | shape | relative energy (kJ/mol) |
| --- | --- | --- |
| 1 | H14-O1-C2-C3 -49°; O1-C2-C3-C4 72°; C2-C3-C4-F5 -61°; O1-C2-O7-C8 73°; C2-O7-C8-C9 167° | 0.0 |
| 2 | H14-O1-C2-C3 179°; O1-C2-C3-C4 -60°; C2-C3-C4-F5 -61°; O1-C2-O7-C8 72°; C2-O7-C8-C9 -174° | 4.9 |
| 3 | H14-O1-C2-C3 171°; O1-C2-C3-C4 -60°; C2-C3-C4-F5 -62°; O1-C2-O7-C8 70°; C2-O7-C8-C9 75° | 7.0 |
| 4 | H14-O1-C2-C3 -45°; O1-C2-C3-C4 -47°; C2-C3-C4-F5 -163°; O1-C2-O7-C8 75°; C2-O7-C8-C9 164° | 8.8 |
| 5 | H14-O1-C2-C3 179°; O1-C2-C3-C4 -66°; C2-C3-C4-F5 -63°; O1-C2-O7-C8 157°; C2-O7-C8-C9 7° | 9.1 |